**Enthalpies of homolysis, computed (isolated molecules, 298.15 K, from a machine-learned potential, ±0.4 kcal/mol)**

CS(=O)C=C=CCO

bond,radicals formed,enthalpy of homolysis (kcal/mol)
C-S,C[S]=O + [CH]=C=CCO,45.1
C-S,[CH3] + O=[S]C=C=CCO,53.5
C-H,CS(=O)C=C=C[CH]O + [H],78.2
C-C,[CH]=C=CS(C)=O + [CH2]O,79.1
C-O,[CH2]C=C=CS(C)=O + [OH],83.3
C-H,CS(=O)C=C=[C]CO + [H],92.3
C-H,CS(=O)[C]=C=CCO + [H],95.9
C-H,[CH2]S(=O)C=C=CCO + [H],102.5
O-H,CS(=O)C=C=CC[O] + [H],108.9

CSC=C=CCN

bond,radicals formed,enthalpy of homolysis (kcal/mol)
C-S,C[S] + [CH]=C=CCN,64.5
C-S,[CH3] + NCC=C=C[S],68.5
C-C,[CH]=C=CSC + [CH2]N,68.6
C-N,[CH2]C=C=CSC + [NH2],72.8
C-H,CSC=C=C[CH]N + [H],77.0
C-H,CSC=C=[C]CN + [H],85.0
C-H,CS[C]=C=CCN + [H],88.8
C-H,[CH2]SC=C=CCN + [H],94.9
N-H,CSC=C=CC[NH] + [H],100.8